**Tautomeric equilibria, computed (isolated molecules, 298.15 K, machine-learned potential, ±3 kJ/mol)**

tautomer A: tautomer B, ΔH (A to B) (kJ/mol), ΔG (A to B) (kJ/mol), B at equilibrium (%)
C#Cc1ccc2c(C(N)=O)c[nH]c2c1: C#Cc1ccc2c(C(=N)O)c[nH]c2c1, 46.7, 47.3, <1
C#Cc1ccc2c(C(N)=O)c[nH]c2c1: C#Cc1ccc2c(c1)N=CC2C(=N)O, 104.6, 104.9, <1
C#Cc1ccc2c(C(N)=O)c[nH]c2c1: C#Cc1ccc2c(c1)N=CC2=C(N)O, 92.5, 91.7, <1
C#Cc1ccc2c(C(N)=O)c[nH]c2c1: C#Cc1ccc2c(c1)N=CC2C(N)=O, 54.1, 52.8, <1
COC(=O)c1cc(Cl)cc(N)n1: COC(=O)c1cc(Cl)cc(=N)[nH]1, 47.4, 47.1, <1
Sc1cccc(Br)n1: S=c1cccc(Br)[nH]1, 18.7, 20.3, <1